Computed bonds broken and formed (gas phase, 298.15 K, bond dissociation enthalpies in kJ/mol, from a machine-learned potential, ±2 kJ/mol)

CC1CCCC(NN)C1 + [H][H] -> NNC1CCCCC1 + C; broken C-C in CC1CCCC(NN)C1 373.2, H-H in [H][H] 435.4; formed C-H in NNC1CCCCC1 414.0, C-H in C 438.0; ΔH 808.6 - 852.0 = -43.4 kJ/mol